Proton affinities of Oc1ccncc1Cl, calculated (isolated molecules, 298.15 K, ±0.5 kcal/mol)

ion formed	atom	proton affinity (kcal/mol)
Oc1cc[nH+]cc1Cl	N	220.9
[OH2+]c1ccncc1Cl	O	165.4